**Conformers of C[C@@H](CN)OB(O)[C@@H]1CCC[C@@H](C(=O)O)C1, calculated (isolated molecules, atoms numbered as in the SMILES, hydrogens last, ±0.4 kJ/mol)**

conformer: shape | energy above the lowest (kJ/mol)
- 1: C1-C2-C3-N4 177°; C2-C3-N4-H23 61°; C1-C2-O5-B6 148°; C2-O5-B6-O7 -13°; O5-B6-O7-H25 -180°; B6 on C8 axial; C13 on C12 equatorial | 0.00
- 2: C1-C2-C3-N4 63°; C2-C3-N4-H23 51°; C1-C2-O5-B6 86°; C2-O5-B6-O7 0°; O5-B6-O7-H25 180°; B6 on C8 equatorial; C13 on C12 axial | 3.36
- 3: C1-C2-C3-N4 60°; C2-C3-N4-H23 178°; C1-C2-O5-B6 89°; C2-O5-B6-O7 0°; O5-B6-O7-H25 178°; B6 on C8 equatorial; C13 on C12 axial | 5.72
- 4: C1-C2-C3-N4 59°; C2-C3-N4-H23 -73°; C1-C2-O5-B6 162°; C2-O5-B6-O7 -4°; O5-B6-O7-H25 -179°; B6 on C8 equatorial; C13 on C12 axial | 12.23
- 5: C1-C2-C3-N4 59°; C2-C3-N4-H23 61°; C1-C2-O5-B6 122°; C2-O5-B6-O7 0°; O5-B6-O7-H25 -179°; B6 on C8 axial; C13 on C12 equatorial | 26.07